Calculated forces (±0.009 eV/Å), one bond to hydrogen stretched or pressed. Atoms in the order of the SMILES, hydrogens last

molecule                 bond    relaxed length (Å)  length (Å)  force on H, away from its neighbour (eV/Å)  energy above the relaxed shape (eV)
C#C/C=C/C=C\C=C\NC(C)=O  C1–H13  1.061               0.977       4.279                                       0.166